**Computed enthalpies of isomers of C9H11N7O3S (gas phase, 298.15 K, machine-learned potential, ±0.3 kcal/mol)**

| isomer | enthalpy above the lowest of these (kcal/mol) |
| --- | --- |
| O/N=C\[C@@H](C[C@H](NO)c1nccnn1)Sc1ncon1 | 2.3 |
| O/N=C\[C@@H](C[C@@H](NO)c1nccnn1)Sc1ncon1 | 1.9 |
| O/N=C/[C@@H](C[C@H](NO)c1nccnn1)Sc1ncon1 | 1.9 |
| O/N=C/[C@@H](C[C@@H](NO)c1nccnn1)Sc1ncon1 | 0.0 |